Calculated bond dissociation enthalpy by substituent (isolated molecules, 298.15 K, ±0.5 kcal/mol)

| substituent | molecule | product | bond dissociation enthalpy (kcal/mol) |
| --- | --- | --- | --- |
| acetamido | CC(=O)Nc1cccc2ccc(C#N)cc12 | CC(=O)Nc1[c]ccc2ccc(C#N)cc12 + [H] | 113.0 |
| vinyl | C=Cc1cccc2ccc(C#N)cc12 | C=Cc1[c]ccc2ccc(C#N)cc12 + [H] | 113.0 |
| formyl | N#Cc1ccc2cccc(C=O)c2c1 | N#Cc1ccc2cc[c]c(C=O)c2c1 + [H] | 113.5 |
| trifluoromethyl | N#Cc1ccc2cccc(C(F)(F)F)c2c1 | N#Cc1ccc2cc[c]c(C(F)(F)F)c2c1 + [H] | 114.3 |
| ethynyl | C#Cc1cccc2ccc(C#N)cc12 | C#Cc1[c]ccc2ccc(C#N)cc12 + [H] | 114.3 |

| substituent | molecule | product | bond dissociation enthalpy (kcal/mol) |
| --- | --- | --- | --- |
| dimethylamino | CC(CCN(C)C)OS(C)(=O)=O | [CH2]C(C)OS(C)(=O)=O + [CH2]N(C)C | 84.0 |
| mercapto | CC(CCS)OS(C)(=O)=O | [CH2]C(C)OS(C)(=O)=O + [CH2]S | 86.8 |
| H | CCC(C)OS(C)(=O)=O | [CH3] + [CH2]C(C)OS(C)(=O)=O | 91.6 |
| carbamoyl | CC(CCC(N)=O)OS(C)(=O)=O | [CH2]C(C)OS(C)(=O)=O + [CH2]C(N)=O | 92.1 |
| nitro | CC(CC[N+](=O)[O-])OS(C)(=O)=O | [CH2]C(C)OS(C)(=O)=O + [CH2][N+](=O)[O-] | 93.1 |